**Isomers of C6H14BNO3 (computed, gas phase, 298.15 K, ±0.02 eV)**

isomer                            ΔH relative to the lowest isomer listed (eV)
C[C@@H]1CN[C@@H](B(O)O)C[C@@H]1O  0.000
CN[C@@H]1CC[C@@H](B(O)O)CO1       0.430
CO[C@@H]1CCCN[C@@H]1B(O)O         0.512
ON[C@H]1CC[C@H](B(O)O)CC1         1.309